## Bonds broken and formed (computed, gas phase, 298.15 K, bond dissociation enthalpies in kcal/mol, from a machine-learned potential, ±0.5 kcal/mol)

O=C(O)CNC(F)F + hydrogen fluoride (F) -> O=C(O)C(F)NC(F)F + hydrogen ([H][H]): ΔH 19.8 kcal/mol
  broken: C-H in O=C(O)CNC(F)F 84.1, F-H in hydrogen fluoride (F) 136.3
  formed: C-F in O=C(O)C(F)NC(F)F 96.5, H-H in hydrogen ([H][H]) 104.1

O=C(O)c1ccc(C2CC2)nc1 + methane (C) -> methylcyclopropane (CC1CC1) + 3-carboxypyridine (O=C(O)c1cccnc1): ΔH 10.5 kcal/mol
  broken: C-C in O=C(O)c1ccc(C2CC2)nc1 111.9, C-H in methane (C) 104.7
  formed: C-C in methylcyclopropane (CC1CC1) 98.5, C-H in 3-carboxypyridine (O=C(O)c1cccnc1) 107.6